# Molecules in contact (calculated, gas phase, best geometry found, against the relaxed molecules far apart, ±0.4 kJ/mol)

| pair | binding energy (kJ/mol) |
| --- | --- |
| FC1=NCCO1 with uracil, O=c1cc[nH]c(=O)[nH]1 | 48 |
| OC[C@@H]([SiH3])Br with OC=O | 37 |
| CC1CCCC1 with OC=O | 11 |
| C/C(O)=C/C=O with ethylene, C=C | 9 |
| methoxide, C[O-] with benzonitrile, N#Cc1ccccc1 | 91 |
| CCC(N)=O with benzonitrile, N#Cc1ccccc1 | 27 |

22
FC1=NCCO1 and O=c1cc[nH]c(=O)[nH]1, binding energy 48 kJ/mol
F -2.5171 1.0420 -2.1047
C -1.2622 1.3834 -2.0274
N -0.6946 1.7810 -0.9729
C 0.6851 2.0797 -1.3967
C 0.7732 1.5103 -2.8228
O -0.6185 1.2742 -3.1806
H 0.8401 3.1570 -1.3621
H 1.3941 1.5920 -0.7341
H 1.2793 0.5500 -2.8482
H 1.1888 2.1923 -3.5560
O 0.6178 -3.5600 3.0826
C 0.2606 -2.5481 2.5171
C -0.6827 -1.5679 3.0270
C -0.9834 -0.4898 2.2814
N -0.4274 -0.2710 1.0489
C 0.4714 -1.1350 0.4745
O 0.9687 -0.9471 -0.6208
N 0.7655 -2.2325 1.2501
H -1.1234 -1.7348 3.9944
H -1.6789 0.2679 2.6085
H -0.6796 0.5428 0.4877
H 1.4229 -2.8863 0.8538

17
OC[C@@H]([SiH3])Br and OC=O, binding energy 37 kJ/mol
O 1.0049 0.0333 -0.3092
C 0.5993 -1.3118 -0.0843
C 0.1124 -1.3842 1.3506
Si -1.3641 -0.2777 1.7366
Br -0.4447 -3.2269 1.6849
H 1.3279 0.1363 -1.2178
H -0.2060 -1.5988 -0.7653
H 1.4391 -1.9926 -0.2324
H 0.9408 -1.2051 2.0330
H -1.8263 -0.5575 3.1055
H -2.4212 -0.5854 0.7557
H -0.9797 1.1428 1.6245
O -0.1454 2.3663 -1.1362
C 0.4558 2.3032 -2.3135
O 1.1979 1.4220 -2.6798
H 0.1131 1.5726 -0.6188
H 0.1962 3.1636 -2.9336

23
CC1CCCC1 and OC=O, binding energy 11 kJ/mol
C 2.5575 -1.6673 1.0087
C 1.5307 -0.7312 0.3999
C 0.4720 -1.4352 -0.4496
C -0.6830 -0.4225 -0.5688
C -0.4682 0.5977 0.5802
C 0.6743 0.0177 1.4177
H 3.1181 -2.1974 0.2388
H 2.0644 -2.4114 1.6371
H 3.2709 -1.1242 1.6284
H 2.0403 0.0093 -0.2259
H 0.8513 -1.7579 -1.4183
H 0.1372 -2.3279 0.0847
H -1.6471 -0.9295 -0.4935
H -0.6466 0.0817 -1.5359
H -1.3701 0.7640 1.1684
H -0.1725 1.5603 0.1633
H 0.2869 -0.7012 2.1457
H 1.2281 0.7790 1.9664
O -3.2181 1.6716 -1.1963
C -2.6397 2.7755 -1.6838
O -1.4803 2.8766 -1.9713
H -2.5271 0.9978 -1.1135
H -3.3788 3.5743 -1.7824